## Proton affinities (calculated, isolated molecules, 298.15 K, from a machine-learned potential, ±0.5 kcal/mol)

### C=CCC#CCCO

{"ion_formed": "C=CCC#CCC[OH2+]", "atom": "O", "proton_affinity_kcal_per_mol": 193.5}

### COC(=O)CC(=O)Nc1cccc(S)c1

{"ion_formed": "COC(=O)CC(=[OH+])Nc1cccc(S)c1", "atom": "O", "proton_affinity_kcal_per_mol": 216.1}
{"ion_formed": "COC(=O)CC(=O)Nc1cccc([SH2+])c1", "atom": "S", "proton_affinity_kcal_per_mol": 195.7}

### O=C(Br)Cc1ccc(Cl)cc1

{"ion_formed": "[OH+]=C(Br)Cc1ccc(Cl)cc1", "atom": "O", "proton_affinity_kcal_per_mol": 183.6}

### CC(C)CNCCN

{"ion_formed": "CC(C)C[NH2+]CCN", "atom": "N", "proton_affinity_kcal_per_mol": 236.3}
{"ion_formed": "CC(C)CNCC[NH3+]", "atom": "N", "proton_affinity_kcal_per_mol": 228.8}

### COCNC(=O)OC[N+](=O)[O-]

{"ion_formed": "COCNC(=[OH+])OC[N+](=O)[O-]", "atom": "O", "proton_affinity_kcal_per_mol": 199.6}
{"ion_formed": "C[OH+]CNC(=O)OC[N+](=O)[O-]", "atom": "O", "proton_affinity_kcal_per_mol": 197.3}

### NC(=O)C(=S)Cc1ccccc1

{"ion_formed": "NC(=[OH+])C(=S)Cc1ccccc1", "atom": "O", "proton_affinity_kcal_per_mol": 210.7}
{"ion_formed": "NC(=O)C(=[SH+])Cc1ccccc1", "atom": "S", "proton_affinity_kcal_per_mol": 199.8}

### CC(=O)OCOC(=O)C[N+](=O)[O-]

{"ion_formed": "CC(=[OH+])OCOC(=O)C[N+](=O)[O-]", "atom": "O", "proton_affinity_kcal_per_mol": 197.3}
{"ion_formed": "CC(=O)OCOC(=[OH+])C[N+](=O)[O-]", "atom": "O", "proton_affinity_kcal_per_mol": 194.4}

### CCc1cccc(C(=O)OC[N+](=O)[O-])c1

{"ion_formed": "CCc1cccc(C(=[OH+])OC[N+](=O)[O-])c1", "atom": "O", "proton_affinity_kcal_per_mol": 195.5}

### N#CC1CCC(Cl)NC1

{"ion_formed": "N#CC1CCC(Cl)[NH2+]C1", "atom": "N", "proton_affinity_kcal_per_mol": 208.0}
{"ion_formed": "[NH+]#CC1CCC(Cl)NC1", "atom": "N", "proton_affinity_kcal_per_mol": 192.9}

### C#CCCCN

{"ion_formed": "C#CCCC[NH3+]", "atom": "N", "proton_affinity_kcal_per_mol": 224.0}

### CP(C)C1CNCSC1

{"ion_formed": "C[PH+](C)C1CNCSC1", "atom": "P", "proton_affinity_kcal_per_mol": 233.3}
{"ion_formed": "CP(C)C1C[NH2+]CSC1", "atom": "N", "proton_affinity_kcal_per_mol": 225.3}
{"ion_formed": "CP(C)C1CNC[SH+]C1", "atom": "S", "proton_affinity_kcal_per_mol": 209.9}